Calculated conformers of COCC[C@H](C)OC(=O)CC(F)(F)F (gas phase, atoms numbered as in the SMILES, hydrogens last, ±0.4 kJ/mol)

| conformer | shape | energy above the lowest (kJ/mol) |
| --- | --- | --- |
| 1 | C1-O2-C3-C4 -175°; O2-C3-C4-C5 59°; C3-C4-C5-C6 -180°; C4-C5-O7-C8 -154°; C5-O7-C8-O9 -4° | 0.0 |
| 2 | C1-O2-C3-C4 179°; O2-C3-C4-C5 178°; C3-C4-C5-C6 -177°; C4-C5-O7-C8 -154°; C5-O7-C8-O9 -1° | 5.1 |
| 3 | C1-O2-C3-C4 -67°; O2-C3-C4-C5 -49°; C3-C4-C5-C6 -64°; C4-C5-O7-C8 -79°; C5-O7-C8-O9 -3° | 6.3 |
| 4 | C1-O2-C3-C4 -178°; O2-C3-C4-C5 -55°; C3-C4-C5-C6 -60°; C4-C5-O7-C8 -155°; C5-O7-C8-O9 -2° | 6.5 |
| 5 | C1-O2-C3-C4 -117°; O2-C3-C4-C5 63°; C3-C4-C5-C6 -177°; C4-C5-O7-C8 -153°; C5-O7-C8-O9 -2° | 7.6 |